Computed bond lengths and angles of CC(=O)c1cncc(NO)c1 (isolated molecules, atoms numbered as in the SMILES, hydrogens last)

bond,length (Å)
C1-C2,1.507
C2=O3,1.214
C2-C4,1.496
C4:C5,1.391
C5:N6,1.338
N6:C7,1.327
C7:C8,1.401
C8-N9,1.409
N9-O10,1.419
C8:C11,1.383
C11:C4,1.395

angle,value (degrees)
C1-C2-O3,121.3
C1-C2-C4,118.5
O3-C2-C4,120.2
C2-C4-C5,122.5
C2-C4-C11,118.6
C5-C4-C11,118.9
C4-C5-N6,123.1
C5-N6-C7,117.4
N6-C7-C8,123.8
C7-C8-N9,118.4
C7-C8-C11,118.4
N9-C8-C11,123.1
C8-N9-O10,111.6
C8-C11-C4,118.3